# Conformers of C(=C/N1CCCCC1)/[C@@H]1CNc2[nH]cnc21, calculated (gas phase, atoms numbered as in the SMILES, hydrogens last, ±0.4 kJ/mol)

| conformer | shape | relative energy (kJ/mol) |
| --- | --- | --- |
| 1 | C1-C2-N3-C4 97°; C2-C1-C9-C10 48° | 0.00 |
| 2 | C1-C2-N3-C4 159°; C2-C1-C9-C10 -139° | 1.79 |
| 3 | C1-C2-N3-C4 162°; C2-C1-C9-C10 -138° | 2.57 |
| 4 | C1-C2-N3-C4 167°; C2-C1-C9-C10 -43° | 9.30 |
| 5 | C1-C2-N3-C4 -43°; C2-C1-C9-C10 -51° | 10.39 |